Calculated bonds broken and formed (isolated molecules, 298.15 K, bond dissociation enthalpies in kJ/mol, machine-learned potential, ±2 kJ/mol)

NCCNC(=O)NCCO + ClCl -> Cl + NCCNC(=O)NC(Cl)CO: ΔH -121.5 kJ/mol
  broken: H-C in NCCNC(=O)NCCO 406.1, Cl-Cl in ClCl 242.0
  formed: H-Cl in Cl 431.1, C-Cl in NCCNC(=O)NC(Cl)CO 338.5